A relaxed molecule, computed positions (Å). Atoms in no particular order

Positions:
C1 2.327 -1.117 1.671
H2 -0.302 2.893 -2.771
H3 -1.465 2.264 -4.020
H4 2.656 -1.772 0.867
C5 0.493 -0.552 3.703
N6 -0.661 -0.839 0.780
H7 1.274 -0.287 4.415
H8 -1.559 2.467 -0.299
C9 -0.214 -0.574 -0.468
H10 -1.204 -2.439 1.996
C11 -0.731 2.032 -3.265
H12 0.268 0.328 3.096
H13 -1.131 -0.081 1.249
H14 -0.392 -0.835 4.273
P15 1.067 -1.975 2.690
C16 -0.327 -2.064 1.467
O17 0.437 -1.359 -1.137
H18 -0.052 -2.798 0.709
H19 1.937 -0.195 1.235
N20 -1.564 1.469 -0.130
H21 0.021 0.252 -4.376
C22 -0.920 0.785 -2.445
H23 -2.488 1.146 -0.397
H24 0.365 1.404 -0.880
H25 3.182 -0.877 2.301
H26 -1.785 0.175 -2.675
C27 -0.560 0.827 -0.983
H28 1.175 0.887 -3.124
C29 0.157 0.836 -3.480

SMILES: CP(C)CNC(=O)[C@H](N)C1CC1